Computed effects of one substituent (gas phase, 298.15 K, ±0.6 kcal/mol)

Bond dissociation enthalpy:

substituent: molecule, product, bond dissociation enthalpy (kcal/mol)
- dimethylamino: CN(C)c1ccc2ccc(C3CC3)cc2n1, CN(C)c1ccc2[c]cc(C3CC3)cc2n1 + [H], 112.4
- amino: Nc1ccc2ccc(C3CC3)cc2n1, Nc1ccc2[c]cc(C3CC3)cc2n1 + [H], 112.4
- isopropyl: CC(C)c1ccc2ccc(C3CC3)cc2n1, CC(C)c1ccc2[c]cc(C3CC3)cc2n1 + [H], 112.6
- ethyl: CCc1ccc2ccc(C3CC3)cc2n1, CCc1ccc2[c]cc(C3CC3)cc2n1 + [H], 112.6
- tert-butyl: CC(C)(C)c1ccc2ccc(C3CC3)cc2n1, CC(C)(C)c1ccc2[c]cc(C3CC3)cc2n1 + [H], 112.6
- methyl: Cc1ccc2ccc(C3CC3)cc2n1, Cc1ccc2[c]cc(C3CC3)cc2n1 + [H], 112.6
- cyclopropyl: c1cc2ccc(C3CC3)nc2cc1C1CC1, [c]1cc(C2CC2)cc2nc(C3CC3)ccc12 + [H], 112.6
- methoxy: COc1ccc2ccc(C3CC3)cc2n1, COc1ccc2[c]cc(C3CC3)cc2n1 + [H], 112.6
- aminomethyl: NCc1ccc2ccc(C3CC3)cc2n1, NCc1ccc2[c]cc(C3CC3)cc2n1 + [H], 112.6
- vinyl: C=Cc1ccc2ccc(C3CC3)cc2n1, C=Cc1ccc2[c]cc(C3CC3)cc2n1 + [H], 112.6
- H: c1cnc2cc(C3CC3)ccc2c1, [c]1cc(C2CC2)cc2ncccc12 + [H], 112.6
- methylthio: CSc1ccc2ccc(C3CC3)cc2n1, CSc1ccc2[c]cc(C3CC3)cc2n1 + [H], 112.7
- hydroxymethyl: OCc1ccc2ccc(C3CC3)cc2n1, OCc1ccc2[c]cc(C3CC3)cc2n1 + [H], 112.7
- hydroxy: Oc1ccc2ccc(C3CC3)cc2n1, Oc1ccc2[c]cc(C3CC3)cc2n1 + [H], 112.7
- chloro: Clc1ccc2ccc(C3CC3)cc2n1, Clc1ccc2[c]cc(C3CC3)cc2n1 + [H], 112.7
- mercapto: Sc1ccc2ccc(C3CC3)cc2n1, Sc1ccc2[c]cc(C3CC3)cc2n1 + [H], 112.7
- acetamido: CC(=O)Nc1ccc2ccc(C3CC3)cc2n1, CC(=O)Nc1ccc2[c]cc(C3CC3)cc2n1 + [H], 112.7
- ethynyl: C#Cc1ccc2ccc(C3CC3)cc2n1, C#Cc1ccc2[c]cc(C3CC3)cc2n1 + [H], 112.8
- bromo: Brc1ccc2ccc(C3CC3)cc2n1, Brc1ccc2[c]cc(C3CC3)cc2n1 + [H], 112.8
- methoxycarbonyl: COC(=O)c1ccc2ccc(C3CC3)cc2n1, COC(=O)c1ccc2[c]cc(C3CC3)cc2n1 + [H], 112.8
- acetoxy: CC(=O)Oc1ccc2ccc(C3CC3)cc2n1, CC(=O)Oc1ccc2[c]cc(C3CC3)cc2n1 + [H], 112.8
- acetyl: CC(=O)c1ccc2ccc(C3CC3)cc2n1, CC(=O)c1ccc2[c]cc(C3CC3)cc2n1 + [H], 112.9
- carbamoyl: NC(=O)c1ccc2ccc(C3CC3)cc2n1, NC(=O)c1ccc2[c]cc(C3CC3)cc2n1 + [H], 112.9
- formyl: O=Cc1ccc2ccc(C3CC3)cc2n1, O=Cc1ccc2[c]cc(C3CC3)cc2n1 + [H], 112.9
- fluoro: Fc1ccc2ccc(C3CC3)cc2n1, Fc1ccc2[c]cc(C3CC3)cc2n1 + [H], 112.9
- trifluoromethyl: FC(F)(F)c1ccc2ccc(C3CC3)cc2n1, FC(F)(F)c1ccc2[c]cc(C3CC3)cc2n1 + [H], 113.0
- cyano: N#Cc1ccc2ccc(C3CC3)cc2n1, N#Cc1ccc2[c]cc(C3CC3)cc2n1 + [H], 113.1
- methylsulfonyl: CS(=O)(=O)c1ccc2ccc(C3CC3)cc2n1, CS(=O)(=O)c1ccc2[c]cc(C3CC3)cc2n1 + [H], 113.1
- nitro: O=[N+]([O-])c1ccc2ccc(C3CC3)cc2n1, O=[N+]([O-])c1ccc2[c]cc(C3CC3)cc2n1 + [H], 113.1
- carboxy: O=C(O)c1ccc2ccc(C3CC3)cc2n1, O=C(O)c1ccc2[c]cc(C3CC3)cc2n1 + [H], 113.2

- methylthio: CSc1ccn[nH]1, CSc1c[c]n[nH]1 + [H], 116.0
- dimethylamino: CN(C)c1ccn[nH]1, CN(C)c1c[c]n[nH]1 + [H], 116.3
- methoxy: COc1ccn[nH]1, COc1c[c]n[nH]1 + [H], 116.5
- amino: Nc1ccn[nH]1, Nc1c[c]n[nH]1 + [H], 116.5
- hydroxy: Oc1ccn[nH]1, Oc1c[c]n[nH]1 + [H], 116.6
- isopropyl: CC(C)c1ccn[nH]1, CC(C)c1c[c]n[nH]1 + [H], 116.8
- cyclopropyl: c1cc(C2CC2)[nH]n1, [c]1cc(C2CC2)[nH]n1 + [H], 116.8
- fluoro: Fc1ccn[nH]1, Fc1c[c]n[nH]1 + [H], 116.9
- benzyl: c1ccc(Cc2ccn[nH]2)cc1, [c]1cc(Cc2ccccc2)[nH]n1 + [H], 117.0
- tert-butyl: CC(C)(C)c1ccn[nH]1, CC(C)(C)c1c[c]n[nH]1 + [H], 117.0
- ethyl: CCc1ccn[nH]1, CCc1c[c]n[nH]1 + [H], 117.0
- methyl: Cc1ccn[nH]1, Cc1c[c]n[nH]1 + [H], 117.0
- aminomethyl: NCc1ccn[nH]1, NCc1c[c]n[nH]1 + [H], 117.0
- acetoxy: CC(=O)Oc1ccn[nH]1, CC(=O)Oc1c[c]n[nH]1 + [H], 117.1
- acetamido: CC(=O)Nc1ccn[nH]1, CC(=O)Nc1c[c]n[nH]1 + [H], 117.1
- mercapto: Sc1ccn[nH]1, Sc1c[c]n[nH]1 + [H], 117.1
- chloro: Clc1ccn[nH]1, Clc1c[c]n[nH]1 + [H], 117.2
- bromo: Brc1ccn[nH]1, Brc1c[c]n[nH]1 + [H], 117.2
- hydroxymethyl: OCc1ccn[nH]1, OCc1c[c]n[nH]1 + [H], 117.3
- phenyl: c1ccc(-c2ccn[nH]2)cc1, [c]1cc(-c2ccccc2)[nH]n1 + [H], 117.3
- H: c1cn[nH]c1, [c]1cc[nH]n1 + [H], 117.5
- vinyl: C=Cc1ccn[nH]1, C=Cc1c[c]n[nH]1 + [H], 117.5
- ethynyl: C#Cc1ccn[nH]1, C#Cc1c[c]n[nH]1 + [H], 117.6
- carbamoyl: NC(=O)c1ccn[nH]1, NC(=O)c1c[c]n[nH]1 + [H], 117.8
- acetyl: CC(=O)c1ccn[nH]1, CC(=O)c1c[c]n[nH]1 + [H], 117.9
- methoxycarbonyl: COC(=O)c1ccn[nH]1, COC(=O)c1c[c]n[nH]1 + [H], 118.0
- carboxy: O=C(O)c1ccn[nH]1, O=C(O)c1c[c]n[nH]1 + [H], 118.1
- methylsulfonyl: CS(=O)(=O)c1ccn[nH]1, CS(=O)(=O)c1c[c]n[nH]1 + [H], 118.1
- formyl: O=Cc1ccn[nH]1, O=Cc1c[c]n[nH]1 + [H], 118.2
- trifluoromethyl: FC(F)(F)c1ccn[nH]1, FC(F)(F)c1c[c]n[nH]1 + [H], 118.2
- cyano: N#Cc1ccn[nH]1, N#Cc1c[c]n[nH]1 + [H], 118.4
- nitro: O=[N+]([O-])c1ccn[nH]1, O=[N+]([O-])c1c[c]n[nH]1 + [H], 118.4

Loss of hydrogen from the alcohol:

substituent: molecule, product, reaction enthalpy (kcal/mol)
- aminomethyl: NCCC(CO)OC(F)(F)F, NCCC(C=O)OC(F)(F)F + [H][H], 20.6
- H: CC(CO)OC(F)(F)F, CC(C=O)OC(F)(F)F + [H][H], 20.7
- vinyl: C=CCC(CO)OC(F)(F)F, C=CCC(C=O)OC(F)(F)F + [H][H], 20.8
- carbamoyl: NC(=O)CC(CO)OC(F)(F)F, NC(=O)CC(C=O)OC(F)(F)F + [H][H], 20.9
- trifluoromethyl: OCC(CC(F)(F)F)OC(F)(F)F, O=CC(CC(F)(F)F)OC(F)(F)F + [H][H], 21.4
- 4-cyanophenyl: N#Cc1ccc(CC(CO)OC(F)(F)F)cc1, N#Cc1ccc(CC(C=O)OC(F)(F)F)cc1 + [H][H], 21.6
- bromo: OCC(CBr)OC(F)(F)F, O=CC(CBr)OC(F)(F)F + [H][H], 22.5